Reaction enthalpies from bond strengths (computed, isolated molecules, 298.15 K, bond dissociation enthalpies in kJ/mol, ±2 kJ/mol):

O=C(O)C(=O)CCO + Br -> OCBr + CC(=O)C(=O)O: ΔH 18 kJ/mol
  broken: C-C in O=C(O)C(=O)CCO 337, Br-H in Br 365
  formed: C-Br in OCBr 287, C-H in CC(=O)C(=O)O 397